Table of single atoms of H, O and S, H6S11O5, calculated

Start (Å):
O -2.97 -2.01 -0.10
H -1.61 -2.05 -0.00
S -0.12 -1.95 0.02
H 1.24 -2.03 -0.14
S 2.78 -1.92 -0.05
O 2.89 -0.80 0.00
H 3.00 0.51 -0.01
S 2.92 2.12 0.04
H 1.61 1.95 -0.03
O 0.08 1.98 -0.08
S -1.32 2.01 0.03
S -2.69 2.04 -0.04
H -2.85 0.90 -0.14
S -3.00 -0.54 -0.04
H -2.84 -2.04 -1.46
O -2.96 -2.08 -2.92
S -2.93 1.97 -1.47
O -3.08 1.91 -3.00
S 2.94 -1.89 -1.46
S 2.92 -2.07 -2.97
S 2.90 2.09 -1.44
S 3.04 1.90 -2.91

Relaxed: H2S3O2, S3O, HS3, HSO, HS and HO
Energy released: 83.7 eV, ±2%

Heated to 2200 K, 1.5 ps at each temperature: H2S3O2, H2SO, S3O, HS3 and HSO

Table of single atoms of H, O and Si, Si3H10O8

Start (Å):
H -1.66 -2.06 -0.12
H -0.20 -2.03 0.07
Si 1.30 -2.10 -0.00
H 2.96 -1.99 0.02
O 3.11 -0.85 -0.02
O 3.06 0.66 0.03
H 3.19 2.09 0.10
O 1.63 2.00 -0.03
Si 0.04 2.13 0.02
O -1.43 2.09 0.01
O -2.85 2.07 0.03
O -3.13 0.92 0.01
H -3.16 -0.47 -0.06
H -3.13 -2.03 -1.50
O -3.01 -2.06 -3.12
H -3.04 2.10 -1.52
H -3.32 1.99 -2.97
O 2.94 -2.07 -1.57
H 3.11 -2.12 -3.11
Si 3.04 2.05 -1.46
H 3.03 1.93 -3.01

Relaxed: Si3H5O5, 2 H2, O2 and HO
Energy released: 41.7 eV, ±2%

Relaxed positions (Å):
H (-1.85, -2.17, 0.65); H (0.75, -0.85, 0.81); Si (1.89, -1.13, -0.08); H (3.63, -1.90, 1.09); O (2.91, -2.22, 0.56); O (2.72, 0.27, -0.24); H (3.82, 2.52, -0.28); O (1.34, 2.54, -0.54); Si (-0.25, 2.45, -0.52); O (-1.14, 1.33, -1.04); O (-4.29, 1.40, -0.61); O (-4.07, 0.21, -0.56); H (-2.11, -2.37, -0.02); H (-1.38, -0.28, -1.71); O (-1.31, -1.19, -2.08); H (-2.64, 1.71, -3.25); H (-2.94, 1.77, -3.92); O (1.39, -1.68, -1.50); H (0.45, -1.59, -1.74); Si (2.75, 1.73, -0.90); H (2.85, 1.68, -2.36)

Heated to 2200 K, 1.5 ps at each temperature: Si3H6O6, 2 H2 (hydrogen) and O2

Tree of single atoms of Si, Si12

Start (Å):
Si 0.04 -0.07 -0.02
Si -0.01 1.96 -0.02
Si 0.03 4.01 0.09
Si -0.06 5.94 -0.01
Si -0.10 7.81 0.05
Si -0.06 9.78 -0.02
Si -4.21 4.30 0.06
Si -2.16 3.57 -0.05
Si 1.99 3.52 -0.07
Si 4.10 4.04 0.10
Si -2.82 7.70 -0.02
Si 2.78 7.75 0.00

Relaxed: Si12
Energy released: 389 kcal/mol, ±2%

Relaxed positions (Å):
Si 0.68 0.65 -0.61
Si -0.42 2.60 -0.29
Si 1.23 4.62 0.47
Si -0.27 6.03 -0.66
Si -1.30 7.58 0.89
Si -0.68 9.70 0.84
Si -1.80 4.39 -1.28
Si -0.93 4.12 1.36
Si 2.01 2.47 -0.43
Si 3.40 4.23 -0.01
Si -2.62 5.58 0.65
Si 0.20 8.35 -0.82

Wheel of single atoms of C, C27

Start (Å):
C 4.45 0.01 -0.01
C 4.08 1.51 -0.01
C 3.25 2.59 0.02
C 2.30 3.84 -0.01
C 0.73 4.24 -0.18
C -0.78 4.26 0.10
C -2.25 3.97 0.15
C -3.36 2.84 -0.01
C -4.17 1.47 0.05
C -4.51 -0.11 0.07
C -4.08 -1.52 -0.02
C -3.32 -2.81 -0.10
C -2.27 -3.86 0.06
C -0.81 -4.32 0.02
C 0.70 -4.27 -0.01
C 2.24 -3.83 -0.01
C 3.23 -2.80 0.01
C 4.12 -1.44 0.11
C -2.95 -0.00 0.01
C -1.45 0.01 -0.10
C -0.05 0.03 0.03
C 1.44 0.10 0.13
C 2.95 -0.04 -0.00
C 0.02 -2.91 -0.07
C 0.06 -1.50 -0.04
C 0.09 1.55 0.01
C 0.02 3.00 0.02

Relaxed: C27
Energy released: 38.2 eV, ±2%